**Bond dissociation enthalpies of COC(CN)(OC)C(F)(F)F (calculated, gas phase, 298.15 K, some bonds left out, machine-learned potential, ±2 kJ/mol)**

bond: radicals formed, bond dissociation enthalpy (kJ/mol)
C-F: COC(CN)(OC)[C](F)F + [F] (fluorine atom), 522.2
N-H: COC(C[NH])(OC)C(F)(F)F + [H] (hydrogen atom), 418.5
C-H: [CH2]OC(CN)(OC)C(F)(F)F + [H] (hydrogen atom), 405.6
C-C: CO[C](CN)OC + F[C](F)F, 382.7
C-H: COC([CH]N)(OC)C(F)(F)F + [H] (hydrogen atom), 381.6
C-O: C[O] (methoxy radical) + CO[C](CN)C(F)(F)F, 363.5
C-N: [CH2]C(OC)(OC)C(F)(F)F + [NH2] (amino radical), 362.0
C-C: CO[C](OC)C(F)(F)F + [CH2]N, 337.6